Reaction enthalpies from bond strengths (computed, gas phase, 298.15 K, bond dissociation enthalpies in kJ/mol, ±2 kJ/mol):

CCCC(=O)COOC + water, O -> methyl hydroperoxide, COO + CCCC(=O)CO; broken O-O in CCCC(=O)COOC 159, O-H in water, O 496; formed O-O in methyl hydroperoxide, COO 184, O-H in CCCC(=O)CO 451; ΔH 655 - 635 = 20 kJ/mol

COCCC(=O)Cc1cccs1 + hydrogen peroxide, OO -> COC(O)CC(=O)Cc1cccs1 + water, O; broken C-H in COCCC(=O)Cc1cccs1 398, O-O in hydrogen peroxide, OO 210; formed C-O in COC(O)CC(=O)Cc1cccs1 422, H-O in water, O 496; ΔH 608 - 918 = -310 kJ/mol

O=C(O)C1CN(C2CC2)CCO1 + chlorine, ClCl -> hydrogen chloride, Cl + O=C(O)C1CN(C2CC2Cl)CCO1; broken H-C in O=C(O)C1CN(C2CC2)CCO1 459, Cl-Cl in chlorine, ClCl 242; formed H-Cl in hydrogen chloride, Cl 431, C-Cl in O=C(O)C1CN(C2CC2Cl)CCO1 385; ΔH 701 - 816 = -115 kJ/mol

CC(=O)c1cccc(CS(C)(=O)=O)c1 + hydrogen bromide, Br -> CC(=O)Br + CS(=O)(=O)Cc1ccccc1; broken C-C in CC(=O)c1cccc(CS(C)(=O)=O)c1 411, Br-H in hydrogen bromide, Br 365; formed C-Br in CC(=O)Br 290, C-H in CS(=O)(=O)Cc1ccccc1 473; ΔH 776 - 763 = 13 kJ/mol

C=CCNC(=O)Nc1ccc(F)cc1 + chlorine, ClCl -> C=CCNC(=O)Nc1ccc(F)c(Cl)c1 + hydrogen chloride, Cl; broken C-H in C=CCNC(=O)Nc1ccc(F)cc1 481, Cl-Cl in chlorine, ClCl 242; formed C-Cl in C=CCNC(=O)Nc1ccc(F)c(Cl)c1 404, H-Cl in hydrogen chloride, Cl 431; ΔH 723 - 835 = -112 kJ/mol

OCC[SiH2]CC1CO1 + chlorine, ClCl -> OCC[SiH2]CC1OC1Cl + hydrogen chloride, Cl; broken C-H in OCC[SiH2]CC1CO1 438, Cl-Cl in chlorine, ClCl 242; formed C-Cl in OCC[SiH2]CC1OC1Cl 370, H-Cl in hydrogen chloride, Cl 431; ΔH 680 - 801 = -121 kJ/mol